Bond lengths and angles, computed (isolated molecules, atoms numbered as in the SMILES, hydrogens last):

**N#Cc1ccc(NS(=O)(=O)[C@H]2CS[C@@H]3CCC[C@H]32)cc1**

{"bond": "N1#C2", "length_angstrom": 1.158}
{"bond": "C2-C3", "length_angstrom": 1.433}
{"bond": "C3:C4", "length_angstrom": 1.396}
{"bond": "C4:C5", "length_angstrom": 1.384}
{"bond": "C5:C6", "length_angstrom": 1.396}
{"bond": "C6-N7", "length_angstrom": 1.408}
{"bond": "N7-S8", "length_angstrom": 1.652}
{"bond": "S8=O9", "length_angstrom": 1.425}
{"bond": "S8=O10", "length_angstrom": 1.428}
{"bond": "S8-C11", "length_angstrom": 1.782}
{"bond": "C11-C12", "length_angstrom": 1.552}
{"bond": "C12-S13", "length_angstrom": 1.826}
{"bond": "S13-C14", "length_angstrom": 1.801}
{"bond": "C14-C15", "length_angstrom": 1.517}
{"bond": "C15-C16", "length_angstrom": 1.557}
{"bond": "C16-C17", "length_angstrom": 1.555}
{"bond": "C17-C18", "length_angstrom": 1.526}
{"bond": "C6:C19", "length_angstrom": 1.396}
{"bond": "C19:C20", "length_angstrom": 1.386}
{"bond": "C20:C3", "length_angstrom": 1.395}
{"bond": "C18-C11", "length_angstrom": 1.535}
{"bond": "C18-C14", "length_angstrom": 1.519}

{"angle": "N1-C2-C3", "value_degrees": 179.9}
{"angle": "C2-C3-C4", "value_degrees": 120.1}
{"angle": "C2-C3-C20", "value_degrees": 120.2}
{"angle": "C4-C3-C20", "value_degrees": 119.7}
{"angle": "C3-C4-C5", "value_degrees": 119.8}
{"angle": "C4-C5-C6", "value_degrees": 120.4}
{"angle": "C5-C6-N7", "value_degrees": 118.3}
{"angle": "C5-C6-C19", "value_degrees": 119.9}
{"angle": "N7-C6-C19", "value_degrees": 121.8}
{"angle": "C6-N7-S8", "value_degrees": 124.6}
{"angle": "N7-S8-O9", "value_degrees": 108.1}
{"angle": "N7-S8-O10", "value_degrees": 104.2}
{"angle": "N7-S8-C11", "value_degrees": 104.8}
{"angle": "O9-S8-O10", "value_degrees": 121.4}

**c1ccc(CO[C@H]2N[C@@]3(Nc4conn4)CC[C@H]3O2)nc1**

{"bond": "C1:C2", "length_angstrom": 1.387}
{"bond": "C2:C3", "length_angstrom": 1.389}
{"bond": "C3:C4", "length_angstrom": 1.391}
{"bond": "C4-C5", "length_angstrom": 1.501}
{"bond": "C5-O6", "length_angstrom": 1.415}
{"bond": "O6-C7", "length_angstrom": 1.400}
{"bond": "C7-N8", "length_angstrom": 1.445}
{"bond": "N8-C9", "length_angstrom": 1.468}
{"bond": "C9-N10", "length_angstrom": 1.431}
{"bond": "N10-C11", "length_angstrom": 1.382}
{"bond": "C11:C12", "length_angstrom": 1.358}
{"bond": "C12:O13", "length_angstrom": 1.347}
{"bond": "O13:N14", "length_angstrom": 1.396}
{"bond": "N14:N15", "length_angstrom": 1.262}
{"bond": "C9-C16", "length_angstrom": 1.544}
{"bond": "C16-C17", "length_angstrom": 1.551}
{"bond": "C17-C18", "length_angstrom": 1.543}
{"bond": "C18-O19", "length_angstrom": 1.416}
{"bond": "C4:N20", "length_angstrom": 1.337}
{"bond": "N20:C21", "length_angstrom": 1.333}
{"bond": "C21:C1", "length_angstrom": 1.390}
{"bond": "O19-C7", "length_angstrom": 1.405}
{"bond": "C18-C9", "length_angstrom": 1.559}
{"bond": "N15:C11", "length_angstrom": 1.375}

{"angle": "C2-C1-C21", "value_degrees": 118.2}
{"angle": "C1-C2-C3", "value_degrees": 118.9}
{"angle": "C2-C3-C4", "value_degrees": 118.4}
{"angle": "C3-C4-C5", "value_degrees": 122.5}
{"angle": "C3-C4-N20", "value_degrees": 123.2}
{"angle": "C5-C4-N20", "value_degrees": 114.2}
{"angle": "C4-C5-O6", "value_degrees": 109.7}
{"angle": "C5-O6-C7", "value_degrees": 112.5}
{"angle": "O6-C7-N8", "value_degrees": 111.1}
{"angle": "O6-C7-O19", "value_degrees": 107.0}
{"angle": "N8-C7-O19", "value_degrees": 108.2}
{"angle": "C7-N8-C9", "value_degrees": 105.6}
{"angle": "N8-C9-N10", "value_degrees": 114.2}
{"angle": "N8-C9-C16", "value_degrees": 114.4}

**c1cnc2c3c(ccc2c1)CCN3C[C@H]1CN[C@H]2OCC[C@@H]2C1**

{"bond": "C1:C2", "length_angstrom": 1.411}
{"bond": "C2:N3", "length_angstrom": 1.314}
{"bond": "N3:C4", "length_angstrom": 1.364}
{"bond": "C4:C5", "length_angstrom": 1.425}
{"bond": "C5:C6", "length_angstrom": 1.385}
{"bond": "C6:C7", "length_angstrom": 1.400}
{"bond": "C7:C8", "length_angstrom": 1.375}
{"bond": "C8:C9", "length_angstrom": 1.414}
{"bond": "C9:C10", "length_angstrom": 1.415}
{"bond": "C6-C11", "length_angstrom": 1.504}
{"bond": "C11-C12", "length_angstrom": 1.530}
{"bond": "C12-N13", "length_angstrom": 1.469}
{"bond": "N13-C14", "length_angstrom": 1.453}
{"bond": "C14-C15", "length_angstrom": 1.530}
{"bond": "C15-C16", "length_angstrom": 1.542}
{"bond": "C16-N17", "length_angstrom": 1.468}
{"bond": "N17-C18", "length_angstrom": 1.439}
{"bond": "C18-O19", "length_angstrom": 1.411}
{"bond": "O19-C20", "length_angstrom": 1.439}
{"bond": "C20-C21", "length_angstrom": 1.541}
{"bond": "C21-C22", "length_angstrom": 1.518}
{"bond": "C22-C23", "length_angstrom": 1.516}
{"bond": "C10:C1", "length_angstrom": 1.368}
{"bond": "C23-C15", "length_angstrom": 1.538}
{"bond": "C9:C4", "length_angstrom": 1.425}
{"bond": "C22-C18", "length_angstrom": 1.516}
{"bond": "N13-C5", "length_angstrom": 1.394}

{"angle": "C2-C1-C10", "value_degrees": 118.4}
{"angle": "C1-C2-N3", "value_degrees": 124.0}
{"angle": "C2-N3-C4", "value_degrees": 118.3}
{"angle": "N3-C4-C5", "value_degrees": 120.4}
{"angle": "N3-C4-C9", "value_degrees": 122.1}
{"angle": "C5-C4-C9", "value_degrees": 117.4}
{"angle": "C4-C5-C6", "value_degrees": 119.8}
{"angle": "C4-C5-N13", "value_degrees": 128.6}
{"angle": "C6-C5-N13", "value_degrees": 111.4}
{"angle": "C5-C6-C7", "value_degrees": 122.1}
{"angle": "C5-C6-C11", "value_degrees": 108.7}
{"angle": "C7-C6-C11", "value_degrees": 129.1}
{"angle": "C6-C7-C8", "value_degrees": 119.6}
{"angle": "C7-C8-C9", "value_degrees": 119.9}

**c1cnc2c3c(ccc2c1)CCN3C[C@H]1CN[C@@H]2OCC[C@H]2C1**

{"bond": "C1:C2", "length_angstrom": 1.411}
{"bond": "C2:N3", "length_angstrom": 1.313}
{"bond": "N3:C4", "length_angstrom": 1.363}
{"bond": "C4:C5", "length_angstrom": 1.425}
{"bond": "C5:C6", "length_angstrom": 1.385}
{"bond": "C6:C7", "length_angstrom": 1.400}
{"bond": "C7:C8", "length_angstrom": 1.374}
{"bond": "C8:C9", "length_angstrom": 1.414}
{"bond": "C9:C10", "length_angstrom": 1.414}
{"bond": "C6-C11", "length_angstrom": 1.503}
{"bond": "C11-C12", "length_angstrom": 1.529}
{"bond": "C12-N13", "length_angstrom": 1.471}
{"bond": "N13-C14", "length_angstrom": 1.457}
{"bond": "C14-C15", "length_angstrom": 1.522}
{"bond": "C15-C16", "length_angstrom": 1.529}
{"bond": "C16-N17", "length_angstrom": 1.468}
{"bond": "N17-C18", "length_angstrom": 1.438}
{"bond": "C18-O19", "length_angstrom": 1.407}
{"bond": "O19-C20", "length_angstrom": 1.439}
{"bond": "C20-C21", "length_angstrom": 1.542}
{"bond": "C21-C22", "length_angstrom": 1.520}
{"bond": "C22-C23", "length_angstrom": 1.514}
{"bond": "C10:C1", "length_angstrom": 1.367}
{"bond": "C23-C15", "length_angstrom": 1.535}
{"bond": "C9:C4", "length_angstrom": 1.426}
{"bond": "C22-C18", "length_angstrom": 1.511}
{"bond": "N13-C5", "length_angstrom": 1.397}

{"angle": "C2-C1-C10", "value_degrees": 118.4}
{"angle": "C1-C2-N3", "value_degrees": 124.1}
{"angle": "C2-N3-C4", "value_degrees": 118.2}
{"angle": "N3-C4-C5", "value_degrees": 120.4}
{"angle": "N3-C4-C9", "value_degrees": 122.1}
{"angle": "C5-C4-C9", "value_degrees": 117.4}
{"angle": "C4-C5-C6", "value_degrees": 119.7}
{"angle": "C4-C5-N13", "value_degrees": 128.7}
{"angle": "C6-C5-N13", "value_degrees": 111.4}
{"angle": "C5-C6-C7", "value_degrees": 122.2}
{"angle": "C5-C6-C11", "value_degrees": 108.6}
{"angle": "C7-C6-C11", "value_degrees": 129.0}
{"angle": "C6-C7-C8", "value_degrees": 119.5}
{"angle": "C7-C8-C9", "value_degrees": 119.9}

**c1cnc2c3c(ccc2c1)CCN3C[C@H]1CN[C@@H]2OCC[C@@H]2C1**

{"bond": "C1:C2", "length_angstrom": 1.411}
{"bond": "C2:N3", "length_angstrom": 1.313}
{"bond": "N3:C4", "length_angstrom": 1.363}
{"bond": "C4:C5", "length_angstrom": 1.425}
{"bond": "C5:C6", "length_angstrom": 1.385}
{"bond": "C6:C7", "length_angstrom": 1.399}
{"bond": "C7:C8", "length_angstrom": 1.375}
{"bond": "C8:C9", "length_angstrom": 1.414}
{"bond": "C9:C10", "length_angstrom": 1.415}
{"bond": "C6-C11", "length_angstrom": 1.503}
{"bond": "C11-C12", "length_angstrom": 1.529}
{"bond": "C12-N13", "length_angstrom": 1.470}
{"bond": "N13-C14", "length_angstrom": 1.456}
{"bond": "C14-C15", "length_angstrom": 1.522}
{"bond": "C15-C16", "length_angstrom": 1.521}
{"bond": "C16-N17", "length_angstrom": 1.459}
{"bond": "N17-C18", "length_angstrom": 1.452}
{"bond": "C18-O19", "length_angstrom": 1.405}
{"bond": "O19-C20", "length_angstrom": 1.435}
{"bond": "C20-C21", "length_angstrom": 1.538}
{"bond": "C21-C22", "length_angstrom": 1.535}
{"bond": "C22-C23", "length_angstrom": 1.525}
{"bond": "C10:C1", "length_angstrom": 1.367}
{"bond": "C23-C15", "length_angstrom": 1.526}
{"bond": "C9:C4", "length_angstrom": 1.426}
{"bond": "C22-C18", "length_angstrom": 1.525}
{"bond": "N13-C5", "length_angstrom": 1.395}

{"angle": "C2-C1-C10", "value_degrees": 118.4}
{"angle": "C1-C2-N3", "value_degrees": 124.1}
{"angle": "C2-N3-C4", "value_degrees": 118.2}
{"angle": "N3-C4-C5", "value_degrees": 120.4}
{"angle": "N3-C4-C9", "value_degrees": 122.1}
{"angle": "C5-C4-C9", "value_degrees": 117.4}
{"angle": "C4-C5-C6", "value_degrees": 119.7}
{"angle": "C4-C5-N13", "value_degrees": 128.8}
{"angle": "C6-C5-N13", "value_degrees": 111.4}
{"angle": "C5-C6-C7", "value_degrees": 122.2}
{"angle": "C5-C6-C11", "value_degrees": 108.7}
{"angle": "C7-C6-C11", "value_degrees": 129.0}
{"angle": "C6-C7-C8", "value_degrees": 119.6}
{"angle": "C7-C8-C9", "value_degrees": 119.8}

**NNc1ccc2ccccc2c1**

{"bond": "N1-N2", "length_angstrom": 1.407}
{"bond": "N2-C3", "length_angstrom": 1.395}
{"bond": "C3:C4", "length_angstrom": 1.423}
{"bond": "C4:C5", "length_angstrom": 1.364}
{"bond": "C5:C6", "length_angstrom": 1.420}
{"bond": "C6:C7", "length_angstrom": 1.414}
{"bond": "C7:C8", "length_angstrom": 1.373}
{"bond": "C8:C9", "length_angstrom": 1.411}
{"bond": "C9:C10", "length_angstrom": 1.373}
{"bond": "C10:C11", "length_angstrom": 1.416}
{"bond": "C11:C12", "length_angstrom": 1.419}
{"bond": "C12:C3", "length_angstrom": 1.375}
{"bond": "C11:C6", "length_angstrom": 1.417}

{"angle": "N1-N2-C3", "value_degrees": 119.7}
{"angle": "N2-C3-C4", "value_degrees": 117.3}
{"angle": "N2-C3-C12", "value_degrees": 123.1}
{"angle": "C4-C3-C12", "value_degrees": 119.5}
{"angle": "C3-C4-C5", "value_degrees": 120.7}
{"angle": "C4-C5-C6", "value_degrees": 121.0}
{"angle": "C5-C6-C7", "value_degrees": 122.1}
{"angle": "C5-C6-C11", "value_degrees": 118.4}
{"angle": "C7-C6-C11", "value_degrees": 119.5}
{"angle": "C6-C7-C8", "value_degrees": 120.7}
{"angle": "C7-C8-C9", "value_degrees": 119.9}
{"angle": "C8-C9-C10", "value_degrees": 120.5}
{"angle": "C9-C10-C11", "value_degrees": 120.8}
{"angle": "C10-C11-C12", "value_degrees": 121.6}